Calculated heats of reaction (gas phase, 298.15 K, ±3 kJ/mol)

reaction	heat of reaction (kJ/mol)
O=CCNC(=O)OCF + ClCl (chlorine) → O=CC(Cl)NC(=O)OCF + Cl (hydrogen chloride)	-122
O=CCNC(=O)OCF + C (methane) → CC=O (acetaldehyde) + CNC(=O)OCF	10
O=CCNC(=O)OCF + OO (hydrogen peroxide) → O=C(O)CNC(=O)OCF + O (water)	-372
O=CCNC(=O)OCF + ClCl (chlorine) → O=CCNC(=O)OC(F)Cl + Cl (hydrogen chloride)	-125
C=CCNC(=O)NCC(C)=O + O (water) → C=CCNC(=O)O + CC(=O)CN	17
C=CCNC(=O)NCC(C)=O + [H][H] (hydrogen) → CCCNC(=O)NCC(C)=O	-127
C=CCNC(=O)NCC(C)=O + ClCl (chlorine) → C=CCNC(=O)NCC(=O)CCl + Cl (hydrogen chloride)	-102
C=CCNC(=O)NCC(C)=O + CN (methylamine) → C=CCNC(=O)NCC(C)=NC + O (water)	-5
C=CC(NC=CC(C)(C)C)C1CCC1 + Br (hydrogen bromide) → CC(Br)C(NC=CC(C)(C)C)C1CCC1	-82
C=CC(NC=CC(C)(C)C)C1CCC1 + [H][H] (hydrogen) → C=CC(CCCC)NC=CC(C)(C)C	-133
C=CC(NC=CC(C)(C)C)C1CCC1 + [H][H] (hydrogen) → C=CC(NCCC(C)(C)C)C1CCC1	-98
C=CC(NC=CC(C)(C)C)C1CCC1 + BrBr (bromine) → CC(C)(C)C=CNC(C(Br)CBr)C1CCC1	-118
CSc1ncccc1C(=O)O + OO (hydrogen peroxide) → CS(=O)c1ncccc1C(=O)O + O (water)	-196
CSc1ncccc1C(=O)O + CO (methanol) → COC(=O)c1cccnc1SC + O (water)	-21
CSc1ncccc1C(=O)O + CN (methylamine) → CNC(=O)c1cccnc1SC + O (water)	-30
CSc1ncccc1C(=O)O + ClCl (chlorine) → O=C(O)c1cccnc1SCCl + Cl (hydrogen chloride)	-105